## Conformers, computed (isolated molecules, atoms numbered as in the SMILES, hydrogens last, from a machine-learned potential, ±0.4 kJ/mol)

### CNc1ncc([Si@](CF)(CCO)CC[C@@H](F)OC#N)nn1

{"conformer": "1", "shape": "C1-N2-C3-N4 15°; C5-C6-Si7-C8 -164°; C6-Si7-C8-F9 172°; C6-Si7-C10-C11 -44°; Si7-C10-C11-O12 -51°", "relative_energy_kj_per_mol": 0.00}
{"conformer": "2", "shape": "C1-N2-C3-N4 6°; C5-C6-Si7-C8 129°; C6-Si7-C8-F9 178°; C6-Si7-C10-C11 175°; Si7-C10-C11-O12 61°", "relative_energy_kj_per_mol": 6.45}
{"conformer": "3", "shape": "C1-N2-C3-N4 -1°; C5-C6-Si7-C8 75°; C6-Si7-C8-F9 179°; C6-Si7-C10-C11 161°; Si7-C10-C11-O12 49°", "relative_energy_kj_per_mol": 7.58}
{"conformer": "4", "shape": "C1-N2-C3-N4 -5°; C5-C6-Si7-C8 -2°; C6-Si7-C8-F9 -61°; C6-Si7-C10-C11 152°; Si7-C10-C11-O12 54°", "relative_energy_kj_per_mol": 7.60}
{"conformer": "5", "shape": "C1-N2-C3-N4 -176°; C5-C6-Si7-C8 -38°; C6-Si7-C8-F9 60°; C6-Si7-C10-C11 170°; Si7-C10-C11-O12 52°", "relative_energy_kj_per_mol": 9.14}

### CNc1nccc([C@H](N)NC(C)=O)n1

{"conformer": "1", "shape": "C1-N2-C3-N4 -175°; C6-C7-C8-N9 -40°; C7-C8-N9-H22 -67°; C7-C8-N10-C11 -167°; C8-N10-C11-C12 173°", "relative_energy_kj_per_mol": 0.00}
{"conformer": "2", "shape": "C1-N2-C3-N4 -8°; C6-C7-C8-N9 -41°; C7-C8-N9-H22 176°; C7-C8-N10-C11 -168°; C8-N10-C11-C12 174°", "relative_energy_kj_per_mol": 0.25}
{"conformer": "3", "shape": "C1-N2-C3-N4 -9°; C6-C7-C8-N9 -40°; C7-C8-N9-H22 -67°; C7-C8-N10-C11 -169°; C8-N10-C11-C12 176°", "relative_energy_kj_per_mol": 0.28}
{"conformer": "4", "shape": "C1-N2-C3-N4 8°; C6-C7-C8-N9 -42°; C7-C8-N9-H22 176°; C7-C8-N10-C11 -169°; C8-N10-C11-C12 176°", "relative_energy_kj_per_mol": 0.60}
{"conformer": "5", "shape": "C1-N2-C3-N4 171°; C6-C7-C8-N9 -134°; C7-C8-N9-H22 -172°; C7-C8-N10-C11 -92°; C8-N10-C11-C12 173°", "relative_energy_kj_per_mol": 12.40}

### CNc1nccc(CCN2CC[C@H]3OCNC[C@@H]32)n1

{"conformer": "1", "shape": "C1-N2-C3-N4 170°; C6-C7-C8-C9 -125°; C7-C8-C9-N10 59°; C8-C9-N10-C11 74°; C12 on C13 equatorial; N10 on C18 equatorial", "relative_energy_kj_per_mol": 0.00}
{"conformer": "2", "shape": "C1-N2-C3-N4 6°; C6-C7-C8-C9 110°; C7-C8-C9-N10 176°; C8-C9-N10-C11 68°; C12 on C13 equatorial; N10 on C18 equatorial", "relative_energy_kj_per_mol": 3.56}
{"conformer": "3", "shape": "C1-N2-C3-N4 10°; C6-C7-C8-C9 116°; C7-C8-C9-N10 -61°; C8-C9-N10-C11 -72°; C12 on C13 equatorial; N10 on C18 equatorial", "relative_energy_kj_per_mol": 3.94}
{"conformer": "4", "shape": "C1-N2-C3-N4 8°; C6-C7-C8-C9 -177°; C7-C8-C9-N10 174°; C8-C9-N10-C11 68°; C12 on C13 equatorial; N10 on C18 equatorial", "relative_energy_kj_per_mol": 6.93}
{"conformer": "5", "shape": "C1-N2-C3-N4 -171°; C6-C7-C8-C9 41°; C7-C8-C9-N10 -76°; C8-C9-N10-C11 -68°; C12 on C13 equatorial; N10 on C18 equatorial", "relative_energy_kj_per_mol": 10.46}

### CNc1nccc(O[C@]2(B(O)O)C[C@@H](NO)CCO2)c1CB(O)O

{"conformer": "1", "shape": "C1-N2-C3-N4 -10°; C6-C7-O8-C9 -35°; C7-O8-C9-B10 -39°; O8-C9-B10-O11 -45°; C9-B10-O11-H31 -178°; O8 on C9 axial; B10 on C9 equatorial; N15 on C14 equatorial; hydrogen bond O12-H···O19 2.19 Å; hydrogen bond O24-H···O11 1.97 Å", "relative_energy_kj_per_mol": 0.00}
{"conformer": "2", "shape": "C1-N2-C3-N4 11°; C6-C7-O8-C9 -42°; C7-O8-C9-B10 -39°; O8-C9-B10-O11 -54°; C9-B10-O11-H31 -179°; hydrogen bond O12-H···O19 2.18 Å; hydrogen bond O23-H···O11 1.91 Å", "relative_energy_kj_per_mol": 1.49}
{"conformer": "3", "shape": "C1-N2-C3-N4 10°; C6-C7-O8-C9 84°; C7-O8-C9-B10 -14°; O8-C9-B10-O11 -89°; C9-B10-O11-H31 180°; hydrogen bond O12-H···O23 1.92 Å; hydrogen bond O23-H···O19 1.81 Å", "relative_energy_kj_per_mol": 32.26}
{"conformer": "4", "shape": "C1-N2-C3-N4 -10°; C6-C7-O8-C9 4°; C7-O8-C9-B10 51°; O8-C9-B10-O11 -142°; C9-B10-O11-H31 -176°; O8 on C9 axial; B10 on C9 equatorial; N15 on C14 equatorial; hydrogen bond N2-H···O24 2.26 Å", "relative_energy_kj_per_mol": 57.05}

### CNc1nccc(SC#Cc2ccccc2Cl)n1

{"conformer": "1", "shape": "C1-N2-C3-N4 1°; C6-C7-S8-C9 -178°", "relative_energy_kj_per_mol": 0.00}
{"conformer": "2", "shape": "C1-N2-C3-N4 178°; C6-C7-S8-C9 177°", "relative_energy_kj_per_mol": 0.12}
{"conformer": "3", "shape": "C1-N2-C3-N4 -175°; C6-C7-S8-C9 -178°", "relative_energy_kj_per_mol": 0.15}

### CNc1nccc2c1[C@H](CCO)C[C@H]1CC[C@H]1O2

{"conformer": "1", "shape": "C1-N2-C3-N4 -8°; C8-C9-C10-C11 149°; C9-C10-C11-O12 -68°; C10-C11-O12-H30 173°; hydrogen bond N2-H···O12 2.16 Å", "relative_energy_kj_per_mol": 0.00}
{"conformer": "2", "shape": "C1-N2-C3-N4 -9°; C8-C9-C10-C11 64°; C9-C10-C11-O12 61°; C10-C11-O12-H30 61°; hydrogen bond N2-H···O12 1.95 Å", "relative_energy_kj_per_mol": 1.62}
{"conformer": "3", "shape": "C1-N2-C3-N4 9°; C8-C9-C10-C11 57°; C9-C10-C11-O12 63°; C10-C11-O12-H30 -85°", "relative_energy_kj_per_mol": 6.13}
{"conformer": "4", "shape": "C1-N2-C3-N4 -11°; C8-C9-C10-C11 169°; C9-C10-C11-O12 -176°; C10-C11-O12-H30 -177°", "relative_energy_kj_per_mol": 10.88}
{"conformer": "5", "shape": "C1-N2-C3-N4 13°; C8-C9-C10-C11 169°; C9-C10-C11-O12 -180°; C10-C11-O12-H30 57°", "relative_energy_kj_per_mol": 11.06}